# Electron affinities of radicals, computed (gas phase, 298.15 K, ±1.7 kJ/mol)

radical: anion | electron affinity (kJ/mol)
[CH2]C(=O)C=O: [CH2-]C(=O)C=O | 231.2